# Bond dissociation enthalpy by substituent, computed (gas phase, 298.15 K, ±0.02 eV)

| substituent | molecule | product | bond dissociation enthalpy (eV) |
| --- | --- | --- | --- |
| cyclopropyl | N#CN1CCC(C2CC2)CC1 | N#CN1[CH]CC(C2CC2)CC1 + [H] | 4.105 |
| ethyl | CCC1CCN(C#N)CC1 | CCC1C[CH]N(C#N)CC1 + [H] | 4.106 |
| trifluoromethyl | N#CN1CCC(C(F)(F)F)CC1 | N#CN1[CH]CC(C(F)(F)F)CC1 + [H] | 4.114 |
| methoxycarbonyl | COC(=O)C1CCN(C#N)CC1 | COC(=O)C1C[CH]N(C#N)CC1 + [H] | 4.110 |
| isopropyl | CC(C)C1CCN(C#N)CC1 | CC(C)C1C[CH]N(C#N)CC1 + [H] | 4.100 |
| acetamido | CC(=O)NC1CCN(C#N)CC1 | CC(=O)NC1C[CH]N(C#N)CC1 + [H] | 4.108 |
| phenyl | N#CN1CCC(c2ccccc2)CC1 | N#CN1[CH]CC(c2ccccc2)CC1 + [H] | 4.287 |
| fluoro | N#CN1CCC(F)CC1 | N#CN1[CH]CC(F)CC1 + [H] | 4.151 |
| methylthio | CSC1CCN(C#N)CC1 | CSC1C[CH]N(C#N)CC1 + [H] | 4.104 |
| acetyl | CC(=O)C1CCN(C#N)CC1 | CC(=O)C1C[CH]N(C#N)CC1 + [H] | 4.112 |
| cyano | N#CC1CCN(C#N)CC1 | N#CC1C[CH]N(C#N)CC1 + [H] | 4.146 |
| mercapto | N#CN1CCC(S)CC1 | N#CN1[CH]CC(S)CC1 + [H] | 4.106 |